Computed effects of one substituent (isolated molecules, 298.15 K, from a machine-learned potential, ±2 kJ/mol)

**Bond dissociation enthalpy**

{"substituent": "aminomethyl", "molecule": "CN(C)c1ncccc1CN", "product": "CN(C)c1nc[c]cc1CN + [H]", "bond_dissociation_enthalpy_kj_per_mol": 475.5}
{"substituent": "bromo", "molecule": "CN(C)c1ncccc1Br", "product": "CN(C)c1nc[c]cc1Br + [H]", "bond_dissociation_enthalpy_kj_per_mol": 477.2}
{"substituent": "trifluoromethyl", "molecule": "CN(C)c1ncccc1C(F)(F)F", "product": "CN(C)c1nc[c]cc1C(F)(F)F + [H]", "bond_dissociation_enthalpy_kj_per_mol": 478.8}
{"substituent": "acetyl", "molecule": "CC(=O)c1cccnc1N(C)C", "product": "CC(=O)c1c[c]cnc1N(C)C + [H]", "bond_dissociation_enthalpy_kj_per_mol": 479.0}
{"substituent": "nitro", "molecule": "CN(C)c1ncccc1[N+](=O)[O-]", "product": "CN(C)c1nc[c]cc1[N+](=O)[O-] + [H]", "bond_dissociation_enthalpy_kj_per_mol": 482.7}

**Deprotonation enthalpy**

{"substituent": "cyano", "molecule": "CC(=O)C1CC(=O)N(C#N)C1", "product": "CC(=O)[C-]1CC(=O)N(C#N)C1", "deprotonation_enthalpy_kj_per_mol": 1441.0}
{"substituent": "ethynyl", "molecule": "C#CN1CC(C(C)=O)CC1=O", "product": "C#CN1C[C-](C(C)=O)CC1=O", "deprotonation_enthalpy_kj_per_mol": 1469.1}
{"substituent": "carbamoyl", "molecule": "CC(=O)C1CC(=O)N(C(N)=O)C1", "product": "CC(=O)[C-]1CC(=O)N(C(N)=O)C1", "deprotonation_enthalpy_kj_per_mol": 1475.9}
{"substituent": "methylthio", "molecule": "CSN1CC(C(C)=O)CC1=O", "product": "CSN1C[C-](C(C)=O)CC1=O", "deprotonation_enthalpy_kj_per_mol": 1482.1}
{"substituent": "isopropyl", "molecule": "CC(=O)C1CC(=O)N(C(C)C)C1", "product": "CC(=O)[C-]1CC(=O)N(C(C)C)C1", "deprotonation_enthalpy_kj_per_mol": 1492.6}